**Electron affinities of radicals, calculated (isolated molecules, 298.15 K, ±0.5 kcal/mol)**

| radical | anion | electron affinity (kcal/mol) |
| --- | --- | --- |
| CN(B([O])O)C1CCC1 | CN(B([O-])O)C1CCC1 | 68.7 |